Bond lengths and angles of C1CCS[C@@H]2CCC[C@@H]3CCCC[C@@]32CC1, computed (isolated molecules, atoms numbered as in the SMILES, hydrogens last)

bond,length (Å)
C1-C2,1.532
C2-C3,1.532
C3-S4,1.819
S4-C5,1.820
C5-C6,1.538
C6-C7,1.536
C7-C8,1.523
C8-C9,1.548
C9-C10,1.533
C10-C11,1.522
C11-C12,1.523
C12-C13,1.526
C13-C14,1.543
C14-C15,1.539
C15-C16,1.534
C16-C1,1.527
C14-C5,1.544
C14-C9,1.557

angle,value (degrees)
C2-C1-C16,115.1
C1-C2-C3,115.7
C2-C3-S4,117.2
C3-S4-C5,105.2
S4-C5-C6,106.8
S4-C5-C14,115.9
C6-C5-C14,112.4
C5-C6-C7,112.6
C6-C7-C8,111.2
C7-C8-C9,114.5
C8-C9-C10,112.7
C8-C9-C14,113.4
C10-C9-C14,112.2
C9-C10-C11,113.3